## Oxime formation with NO by substituent (computed, isolated molecules, 298.15 K, machine-learned potential, ±0.5 kcal/mol)

| substituent | molecule | product | reaction enthalpy (kcal/mol) |
| --- | --- | --- | --- |
| dimethylamino | CN(C)CC(=O)CS | CN(C)CC(CS)=NO + O | -12.4 |
| bromo | O=C(CS)CBr | ON=C(CS)CBr + O | -12.9 |
| aminomethyl | NCCC(=O)CS | NCCC(CS)=NO + O | -9.7 |
| chloro | O=C(CS)CCl | ON=C(CS)CCl + O | -13.1 |
| trifluoromethyl | O=C(CS)CC(F)(F)F | ON=C(CS)CC(F)(F)F + O | -12.9 |
| methoxy | COCC(=O)CS | COCC(CS)=NO + O | -12.0 |
| H | CC(=O)CS | CC(CS)=NO + O | -11.4 |
| hydroxymethyl | O=C(CS)CCO | OCCC(CS)=NO + O | -9.8 |
| benzyl | O=C(CS)CCc1ccccc1 | ON=C(CS)CCc1ccccc1 + O | -11.4 |
| nitro | O=C(CS)C[N+](=O)[O-] | O=[N+]([O-])CC(CS)=NO + O | -13.3 |
| carboxy | O=C(O)CC(=O)CS | O=C(O)CC(CS)=NO + O | -12.2 |
| carbamoyl | NC(=O)CC(=O)CS | NC(=O)CC(CS)=NO + O | -12.2 |
| methoxycarbonyl | COC(=O)CC(=O)CS | COC(=O)CC(CS)=NO + O | -12.0 |
| fluoro | O=C(CF)CS | ON=C(CF)CS + O | -12.5 |
| isopropyl | CC(C)CC(=O)CS | CC(C)CC(CS)=NO + O | -10.9 |
| mercapto | O=C(CS)CS | ON=C(CS)CS + O | -11.9 |
| methylsulfonyl | CS(=O)(=O)CC(=O)CS | CS(=O)(=O)CC(CS)=NO + O | -12.7 |
| cyano | N#CCC(=O)CS | N#CCC(CS)=NO + O | -12.2 |
| hydroxy | O=C(CO)CS | OCC(CS)=NO + O | -10.3 |
| methyl | CCC(=O)CS | CCC(CS)=NO + O | -10.7 |
| ethynyl | C#CCC(=O)CS | C#CCC(CS)=NO + O | -11.7 |
| acetamido | CC(=O)NCC(=O)CS | CC(=O)NCC(CS)=NO + O | -11.1 |
| phenyl | O=C(CS)Cc1ccccc1 | ON=C(CS)Cc1ccccc1 + O | -11.8 |
| amino | NCC(=O)CS | NCC(CS)=NO + O | -11.1 |
| methylthio | CSCC(=O)CS | CSCC(CS)=NO + O | -11.6 |
| cyclopropyl | O=C(CS)CC1CC1 | ON=C(CS)CC1CC1 + O | -11.1 |
| acetoxy | CC(=O)OCC(=O)CS | CC(=O)OCC(CS)=NO + O | -11.1 |
| tert-butyl | CC(C)(C)CC(=O)CS | CC(C)(C)CC(CS)=NO + O | -11.1 |
| vinyl | C=CCC(=O)CS | C=CCC(CS)=NO + O | -11.9 |
| ethyl | CCCC(=O)CS | CCCC(CS)=NO + O | -10.8 |